## Calculated geometry (isolated molecules, Å, at the energy minimum)

20
C5H12FNO
H -0.957 -2.269 0.808
C -0.962 -0.156 0.386
H 0.808 3.414 -0.783
C -0.207 0.884 -0.409
H -1.853 2.215 -0.614
H 1.049 -3.498 1.317
C 1.616 -2.698 0.831
H -0.107 3.003 -2.057
H 0.846 0.895 -0.124
C -0.329 -1.527 0.303
H -0.996 0.156 1.431
H -0.221 -1.832 -0.744
H 2.572 -2.583 1.335
N -0.148 3.297 -1.090
H 1.789 -2.977 -0.212
H -1.987 -0.207 0.015
F -0.240 0.511 -1.761
C -0.809 2.270 -0.302
H -0.802 2.570 0.747
O 0.939 -1.467 0.923

Structure: COCC[C@@H](F)CN